Interaction energies, computed (isolated molecules, molecules kept rigid in the shapes that they have in contact, zero with the same shapes far apart, from a machine-learned potential, ±0.1 kcal/mol):

Br[C@@H]1CO1 and CC(N)=O (acetamide), O···H

distance (Å): interaction energy (kcal/mol)
- 1.59: -3.7
- 1.79: -8.2
- 1.99: -9.2
- 2.19: -8.7
- 2.39: -7.6
- 2.69: -5.9
- 2.99: -4.5
- 3.49: -2.8
- 3.99: -1.9
- 4.99: -0.9
- 5.99: -0.5
- 7.99: -0.2

CS(=O)(=O)CS and CNC (dimethylamine), S···N

- 2.86: -5.1
- 3.06: -8.7
- 3.26: -9.5
- 3.46: -9.0
- 3.66: -8.0
- 3.96: -6.2
- 4.26: -4.6
- 4.76: -2.6
- 5.26: -1.5
- 6.26: -0.5
- 7.26: -0.2
- 9.26: 0.0

NC/C=C/P and Nc1ccccc1 (aniline), P···C

- 3.24: -4.9
- 3.44: -7.5
- 3.64: -8.1
- 3.84: -7.7
- 4.04: -6.9
- 4.34: -5.5
- 4.64: -4.1
- 5.14: -2.5
- 5.64: -1.5
- 6.64: -0.5
- 7.64: -0.2
- 9.64: 0.0

Cc1ccco1 and c1ccsc1 (thiophene), C···C

- 2.96: -1.2
- 3.16: -2.8
- 3.36: -3.2
- 3.56: -3.0
- 3.76: -2.6
- 4.06: -1.9
- 4.36: -1.4
- 4.86: -0.8
- 5.36: -0.5
- 6.36: -0.2
- 7.36: -0.1
- 9.36: 0.0

[OH3+] (hydronium) and CC(C)(C)C (neopentane), H···C

- 1.70: -9.7
- 1.90: -16.2
- 2.10: -17.7
- 2.30: -16.8
- 2.50: -15.0
- 2.80: -11.8
- 3.10: -9.1
- 3.60: -5.7
- 4.10: -3.7
- 5.10: -1.8
- 6.10: -0.9
- 8.10: -0.4

NCCS and COC (dimethyl ether), S···C

- 3.41: -2.9
- 3.61: -4.1
- 3.81: -4.4
- 4.01: -4.3
- 4.21: -3.8
- 4.51: -3.1
- 4.81: -2.4
- 5.31: -1.5
- 5.81: -0.9
- 6.81: -0.4
- 7.81: -0.2
- 9.81: -0.1